Calculated conformers (gas phase, atoms numbered as in the SMILES, hydrogens last, from a machine-learned potential, ±0.004 eV):

CC(=O)/N=C\C=C/c1ccncc1

conformer: shape | ΔE (eV)
1: C1-C2-N4-C5 113°; N4-C5-C6-C7 174°; C6-C7-C8-C9 -42° | 0.000
2: C1-C2-N4-C5 -113°; N4-C5-C6-C7 -175°; C6-C7-C8-C9 44° | 0.001
3: C1-C2-N4-C5 -113°; N4-C5-C6-C7 170°; C6-C7-C8-C9 141° | 0.003

CC(=O)/N=C\C=C\c1ccncc1

1: C1-C2-N4-C5 -116°; N4-C5-C6-C7 176°; C6-C7-C8-C9 -8° | 0.000
2: C1-C2-N4-C5 -117°; N4-C5-C6-C7 178°; C6-C7-C8-C9 178° | 0.000

CC(=O)Nc1cc(O)ncn1

1: C1-C2-N4-C5 -179°; C2-N4-C5-C6 0°; C6-C7-O8-H17 -180° | 0.000
2: C1-C2-N4-C5 -1°; C2-N4-C5-C6 180°; C6-C7-O8-H17 180° | 0.150
3: C1-C2-N4-C5 -179°; C2-N4-C5-C6 -1°; C6-C7-O8-H17 0° | 0.166
4: C1-C2-N4-C5 1°; C2-N4-C5-C6 -1°; C6-C7-O8-H17 -180° | 0.179

18
CC(=O)Nc1cc(O)ncn1 conformer 1, 0.000 eV
C 2.9908 1.6003 0.2141
C 1.7678 0.9366 -0.3665
O 1.6142 0.7817 -1.5589
N 0.8616 0.5034 0.5756
C -0.3404 -0.1588 0.3706
C -0.8445 -0.4975 -0.8738
C -2.0732 -1.1492 -0.8461
O -2.6338 -1.5074 -2.0076
N -2.7354 -1.4414 0.2664
C -2.1386 -1.0636 1.3972
N -0.9798 -0.4385 1.5201
H 3.7916 0.8643 0.2710
H 2.8199 2.0074 1.2080
H 3.3036 2.3915 -0.4597
H 1.0587 0.6710 1.5484
H -0.3308 -0.2723 -1.7906
H -3.4697 -1.9330 -1.7831
H -2.6622 -1.2945 2.3151

18
CC(=O)Nc1cc(O)ncn1 conformer 2, 0.150 eV
C -2.2825 -0.0918 -1.6753
C -1.4668 1.1616 -1.6018
O -1.7390 2.1620 -2.2303
N -0.3362 1.2108 -0.7854
C 0.2507 0.2933 0.0612
C 1.4076 0.6672 0.7424
C 1.9517 -0.2911 1.5779
O 3.0632 -0.0027 2.2650
N 1.4270 -1.5036 1.7416
C 0.3245 -1.7397 1.0376
N -0.3009 -0.9162 0.2046
H -2.6748 -0.3506 -0.6954
H -1.6705 -0.9309 -1.9945
H -3.0879 0.0914 -2.3783
H 0.1131 2.1113 -0.8418
H 1.8624 1.6397 0.6354
H 3.2753 -0.7904 2.7795
H -0.1167 -2.7202 1.1575

18
CC(=O)Nc1cc(O)ncn1 conformer 3, 0.166 eV
C -1.6783 -1.5581 2.4078
C -0.7313 -1.2773 1.2692
O -0.0492 -2.1435 0.7616
N -0.7289 0.0309 0.8457
C 0.0029 0.5973 -0.1896
C 0.8963 -0.1007 -0.9859
C 1.5380 0.6574 -1.9640
O 2.4323 0.1096 -2.8030
N 1.3277 1.9525 -2.1454
C 0.4423 2.5015 -1.3167
N -0.2371 1.9069 -0.3455
H -1.2133 -2.2806 3.0712
H -1.9493 -0.6647 2.9652
H -2.5839 -2.0056 2.0010
H -1.3199 0.6941 1.3187
H 1.0724 -1.1536 -0.8427
H 2.5230 -0.8245 -2.5967
H 0.2564 3.5584 -1.4508

18
CC(=O)Nc1cc(O)ncn1 conformer 4, 0.179 eV
C -1.4425 -1.0056 -1.9484
C -0.2323 -0.2448 -2.4079
O 0.0447 -0.1243 -3.5819
N 0.6046 0.3464 -1.4743
C 0.6302 0.4113 -0.0942
C -0.2862 -0.1571 0.7796
C -0.0348 0.0517 2.1308
O -0.8867 -0.4748 3.0198
N 0.9957 0.7402 2.6004
C 1.8056 1.2378 1.6640
N 1.6871 1.1170 0.3540
H -2.1134 -0.3634 -1.3801
H -1.1566 -1.8493 -1.3227
H -1.9503 -1.3676 -2.8351
H 1.3823 0.8321 -1.8980
H -1.1459 -0.7272 0.4837
H -0.5572 -0.2271 3.8918
H 2.6556 1.8048 2.0186

COCC(=O)[C@@H](O)[S@@](C)=O

1: C1-O2-C3-C4 155°; O2-C3-C4-O5 150°; C3-C4-C6-O7 172°; C4-C6-O7-H17 11°; C4-C6-S8-C9 -60°; hydrogen bond O7-H···O5 2.01 Å | 0.000
2: C1-O2-C3-C4 76°; O2-C3-C4-O5 -4°; C3-C4-C6-O7 170°; C4-C6-O7-H17 10°; C4-C6-S8-C9 -51°; hydrogen bond O7-H···O5 1.98 Å | 0.043
3: C1-O2-C3-C4 172°; O2-C3-C4-O5 155°; C3-C4-C6-O7 176°; C4-C6-O7-H17 19°; C4-C6-S8-C9 -170°; hydrogen bond O7-H···O5 2.04 Å | 0.046
4: C1-O2-C3-C4 -83°; O2-C3-C4-O5 133°; C3-C4-C6-O7 -7°; C4-C6-O7-H17 51°; C4-C6-S8-C9 176°; hydrogen bond O7-H···O2 1.96 Å | 0.066